## Computed bond lengths and angles (gas phase, atoms numbered as in the SMILES, hydrogens last)

### FC(F)(F)[C@H]1C[C@H]1c1ccncc1

bond,length (Å)
F1-C2,1.341
C2-F3,1.341
C2-F4,1.336
C2-C5,1.491
C5-C6,1.501
C6-C7,1.499
C7-C8,1.491
C8:C9,1.389
C9:C10,1.390
C10:N11,1.334
N11:C12,1.336
C12:C13,1.388
C7-C5,1.509
C13:C8,1.393
C5-H14,1.080
C6-H15,1.080
C6-H16,1.078
C7-H17,1.082
C9-H18,1.081
C10-H19,1.082
C12-H20,1.082
C13-H21,1.081

angle,value (degrees)
F1-C2-F3,106.7
F1-C2-F4,107.3
F1-C2-C5,111.5
F3-C2-F4,107.2
F3-C2-C5,110.7
F4-C2-C5,113.1
C2-C5-C6,119.6
C2-C5-C7,121.8
C6-C5-C7,59.7
C5-C6-C7,60.4
C6-C7-C8,122.0
C6-C7-C5,59.9
C8-C7-C5,122.8
C7-C8-C9,122.1

### FC(F)(F)[C@H]1C[C@@H]1c1ccncc1

bond,length (Å)
F1-C2,1.338
C2-F3,1.341
C2-F4,1.340
C2-C5,1.488
C5-C6,1.502
C6-C7,1.501
C7-C8,1.489
C8:C9,1.391
C9:C10,1.390
C10:N11,1.335
N11:C12,1.336
C12:C13,1.389
C7-C5,1.500
C13:C8,1.392
C5-H14,1.080
C6-H15,1.079
C6-H16,1.079
C7-H17,1.082
C9-H18,1.081
C10-H19,1.082
C12-H20,1.082
C13-H21,1.082

angle,value (degrees)
F1-C2-F3,106.9
F1-C2-F4,107.2
F1-C2-C5,111.8
F3-C2-F4,107.1
F3-C2-C5,111.4
F4-C2-C5,112.2
C2-C5-C6,119.7
C2-C5-C7,119.2
C6-C5-C7,60.0
C5-C6-C7,60.0
C6-C7-C8,120.9
C6-C7-C5,60.1
C8-C7-C5,119.1
C7-C8-C9,121.5

### O=C(c1ccnnc1)c1cc[nH]c1

bond,length (Å)
O1=C2,1.219
C2-C3,1.500
C3:C4,1.381
C4:C5,1.390
C5:N6,1.333
N6:N7,1.331
N7:C8,1.332
C2-C9,1.461
C9:C10,1.427
C10:C11,1.366
C11:N12,1.376
N12:C13,1.357
C8:C3,1.397
C13:C9,1.384
C4-H14,1.080
C5-H15,1.081
C8-H16,1.081
C10-H17,1.075
C11-H18,1.075
N12-H19,1.003
C13-H20,1.075

angle,value (degrees)
O1-C2-C3,118.8
O1-C2-C9,122.0
C3-C2-C9,119.1
C2-C3-C4,119.9
C2-C3-C8,123.7
C4-C3-C8,116.3
C3-C4-C5,117.2
C4-C5-N6,123.8
C5-N6-N7,119.2
N6-N7-C8,119.4
N7-C8-C3,124.0
C2-C9-C10,124.8
C2-C9-C13,128.0
C10-C9-C13,107.2

### C1CCC(Sc2nnn[nH]2)CC1

bond,length (Å)
C1-C2,1.524
C2-C3,1.527
C3-C4,1.523
C4-S5,1.823
S5-C6,1.733
C6:N7,1.318
N7:N8,1.365
N8:N9,1.283
N9:N10,1.350
C4-C11,1.525
C11-C12,1.527
C12-C1,1.525
N10:C6,1.344
C1-H13,1.090
C1-H14,1.094
C2-H15,1.094
C2-H16,1.090
C3-H17,1.089
C3-H18,1.094
C4-H19,1.091
N10-H20,1.004
C11-H21,1.095
C11-H22,1.090
C12-H23,1.094
C12-H24,1.091

angle,value (degrees)
C2-C1-C12,110.9
C1-C2-C3,111.1
C2-C3-C4,110.0
C3-C4-S5,112.1
C3-C4-C11,111.6
S5-C4-C11,107.1
C4-S5-C6,99.5
S5-C6-N7,128.4
S5-C6-N10,123.5
N7-C6-N10,108.1
C6-N7-N8,105.7
N7-N8-N9,111.5
N8-N9-N10,106.0
N9-N10-C6,108.8

### C=C[C@H]1CCOC[C@@]1(NC(=O)OC[C@H]1CCCCSCN1)[N+](=O)[O-]

bond,length (Å)
C1=C2,1.331
C2-C3,1.501
C3-C4,1.538
C4-C5,1.519
C5-O6,1.416
O6-C7,1.408
C7-C8,1.535
C8-N9,1.424
N9-C10,1.374
C10=O11,1.207
C10-O12,1.340
O12-C13,1.439
C13-C14,1.526
C14-C15,1.529
C15-C16,1.534
C16-C17,1.525
C17-C18,1.528
C18-S19,1.810
S19-C20,1.829
C20-N21,1.442
C8-N22,1.542
N22=O23,1.215
N22-O24,1.222
C8-C3,1.544
N21-C14,1.451
C1-H25,1.080
C1-H26,1.082
C2-H27,1.083
C3-H28,1.093
C4-H29,1.090
C4-H30,1.090
C5-H31,1.087
C5-H32,1.096
C7-H33,1.091
C7-H34,1.084
N9-H35,1.006
C13-H36,1.088
C13-H37,1.088
C14-H38,1.094
C15-H39,1.091
C15-H40,1.093
C16-H41,1.090
C16-H42,1.090
C17-H43,1.091
C17-H44,1.095
C18-H45,1.091
C18-H46,1.090
C20-H47,1.088
C20-H48,1.092
N21-H49,1.008

angle,value (degrees)
C1-C2-C3,122.7
C2-C3-C4,112.0
C2-C3-C8,112.8
C4-C3-C8,107.9
C3-C4-C5,111.4
C4-C5-O6,110.9
C5-O6-C7,111.4
O6-C7-C8,109.5
C7-C8-N9,112.8
C7-C8-N22,109.1
C7-C8-C3,110.9
N9-C8-N22,108.6
N9-C8-C3,108.7
N22-C8-C3,106.6

### C=C[C@H]1CCOC[C@@]1(NC(=O)OC[C@@H]1CCCCSCN1)[N+](=O)[O-]

bond,length (Å)
C1=C2,1.331
C2-C3,1.502
C3-C4,1.532
C4-C5,1.533
C5-O6,1.420
O6-C7,1.406
C7-C8,1.543
C8-N9,1.429
N9-C10,1.377
C10=O11,1.205
C10-O12,1.339
O12-C13,1.441
C13-C14,1.512
C14-C15,1.523
C15-C16,1.531
C16-C17,1.538
C17-C18,1.526
C18-S19,1.811
S19-C20,1.830
C20-N21,1.448
C8-N22,1.542
N22=O23,1.215
N22-O24,1.221
C8-C3,1.549
N21-C14,1.459
C1-H25,1.082
C1-H26,1.080
C2-H27,1.082
C3-H28,1.093
C4-H29,1.091
C4-H30,1.089
C5-H31,1.088
C5-H32,1.094
C7-H33,1.094
C7-H34,1.082
N9-H35,1.008
C13-H36,1.088
C13-H37,1.089
C14-H38,1.098
C15-H39,1.093
C15-H40,1.094
C16-H41,1.091
C16-H42,1.090
C17-H43,1.092
C17-H44,1.092
C18-H45,1.090
C18-H46,1.092
C20-H47,1.088
C20-H48,1.087
N21-H49,1.012

angle,value (degrees)
C1-C2-C3,122.3
C2-C3-C4,112.4
C2-C3-C8,114.3
C4-C3-C8,106.1
C3-C4-C5,110.1
C4-C5-O6,111.7
C5-O6-C7,112.2
O6-C7-C8,111.1
C7-C8-N9,112.3
C7-C8-N22,110.0
C7-C8-C3,110.6
N9-C8-N22,108.7
N9-C8-C3,108.5
N22-C8-C3,106.6